Geometry, calculated (gas phase, Å, at the energy minimum)

20
C5H12ClNO
C -0.762 1.047 0.555
N 0.586 -0.944 0.127
H 2.071 -2.388 -0.119
C -0.948 2.512 0.222
H -0.302 0.243 -1.405
Cl -1.837 2.708 -1.313
C -0.491 -1.920 0.058
H 1.068 0.959 -0.534
C 1.759 -1.447 -0.569
C 0.173 0.343 -0.420
H 1.564 -1.623 -1.637
H 0.334 0.202 1.862
H -0.817 -2.098 -0.977
O -0.207 1.005 1.853
H -1.530 2.999 0.998
H 0.011 3.011 0.117
H 2.575 -0.733 -0.479
H -1.747 0.568 0.546
H -1.348 -1.582 0.636
H -0.149 -2.863 0.479
SMILES: CN(C)C[C@@H](O)CCl

31
C14H15ClO
H 0.694 -2.537 1.394
H -0.003 -2.081 -1.976
H 1.665 -0.181 0.228
C 1.842 1.278 1.784
C 1.167 0.616 0.766
H 0.644 1.817 -1.990
O -1.893 0.957 -1.257
C 1.346 -3.077 0.721
C 1.016 -3.287 -0.553
H 2.858 1.017 2.041
H 2.283 -3.442 1.117
Cl 2.024 3.126 3.745
H -0.160 -0.143 -1.391
C -1.565 -1.004 -0.022
H -0.088 3.024 -3.187
H -2.337 -0.754 0.697
C -0.112 2.651 2.162
C -0.255 -2.820 -1.213
C -0.775 1.978 1.143
C 1.192 2.292 2.474
H -1.832 -3.033 0.299
C -1.479 1.907 -2.134
H -0.596 3.446 2.708
C -1.281 -2.286 -0.261
C -0.230 2.251 -2.448
H -1.788 2.255 0.885
C -0.142 0.958 0.439
H -2.335 2.387 -2.588
H -0.687 -3.664 -1.756
H 1.702 -3.829 -1.193
C -0.876 0.178 -0.632
SMILES: C=CC/C=C\[C@@H](OC=C)c1ccc(Cl)cc1